# Vibrations (computed, isolated molecules, harmonic)

## FC[C@@H](Br)COC(F)(F)F, C4H5BrF4O

Frequencies (harmonic, cm-1): 17, 42, 97, 123, 156, 184, 246, 299, 360, 437, 440, 528, 620, 627, 689, 709, 894, 928, 995, 1046, 1056, 1135, 1169, 1197, 1209, 1258, 1278, 1301, 1319, 1380, 1418, 1444, 1513, 1519, 3066, 3090, 3120, 3128, 3157
Zero-point energy: 258.3 kJ/mol
Entropy at 298.15 K (vibrations below 60 cm^-1 counted as 60): 430.3 J/(mol K)
Rotational constants (GHz): 1.249, 0.527, 0.415

## C#C[C@@]1(NC(=O)c2ccncn2)C[C@@H](OC)N[C@H]1Oc1nnsn1, C13H13N7O3S

Frequencies (harmonic, cm-1): 23, 34, 42, 46, 57, 60, 76, 86, 109, 124, 144, 152, 165, 214, 215, 225, 274, 285, 316, 342, 363, 371, 395, 440, 457, 467, 483, 514, 524, 545, 585, 615, 651, 657, 660, 664, 680, 692, 719, 736, 753, 756, 785, 817, 840, 852, 860, 888, 890, 928, 976, 987, 989, 1010, 1014, 1025, 1052, 1081, 1095, 1099, 1110, 1140, 1161, 1180, 1186, 1200, 1207, 1222, 1230, 1236, 1276, 1314, 1317, 1322, 1331, 1379, 1389, 1403, 1417, 1421, 1467, 1476, 1485, 1498, 1506, 1517, 1545, 1548, 1603, 1633, 1754, 2174, 3001, 3023, 3065, 3077, 3099, 3146, 3176, 3185, 3195, 3232, 3460, 3534, 3589
Zero-point energy: 713.8 kJ/mol
Entropy at 298.15 K (vibrations below 60 cm^-1 counted as 60): 643.6 J/(mol K)
Rotational constants (GHz): 0.289, 0.180, 0.124

## C#C[C@@]1(NC(=O)c2ccncn2)C[C@H](OC)N[C@H]1Oc1nnsn1, C13H13N7O3S

Frequencies (harmonic, cm-1): 26, 28, 35, 40, 44, 61, 90, 100, 113, 123, 136, 161, 174, 192, 207, 239, 266, 276, 314, 330, 358, 370, 392, 414, 461, 473, 486, 516, 531, 547, 569, 585, 611, 628, 639, 647, 677, 681, 721, 729, 753, 755, 816, 818, 841, 850, 880, 888, 896, 917, 970, 980, 987, 997, 1010, 1025, 1036, 1060, 1081, 1108, 1140, 1147, 1161, 1176, 1181, 1186, 1196, 1215, 1223, 1236, 1263, 1299, 1320, 1326, 1344, 1367, 1384, 1390, 1412, 1421, 1461, 1475, 1482, 1497, 1499, 1524, 1539, 1559, 1603, 1633, 1750, 2183, 3004, 3026, 3079, 3101, 3147, 3150, 3162, 3184, 3195, 3232, 3459, 3548, 3618
Zero-point energy: 712.7 kJ/mol
Entropy at 298.15 K (vibrations below 60 cm^-1 counted as 60): 643.1 J/(mol K)
Rotational constants (GHz): 0.364, 0.146, 0.117